# Geometry, computed (isolated molecules, Å, at the energy minimum)

17
C7H6F2N2
C -0.92 1.12 0.61
H 0.32 -3.02 0.95
C -0.51 0.14 -0.28
N -0.77 2.42 0.35
H 0.40 -0.14 -2.21
C -0.66 -1.32 0.04
H 2.38 -1.88 1.62
F -1.79 -1.49 0.80
H 1.76 -0.30 0.90
F -0.89 -2.00 -1.12
N 0.22 1.86 -1.75
C 0.07 0.57 -1.46
C 1.60 -1.35 1.11
H -1.39 0.86 1.55
C 0.48 -1.97 0.75
H -0.08 3.77 -1.04
C -0.21 2.72 -0.82
SMILES: C=CC(F)(F)c1cncnc1

15
C5H3F2N5
N -2.22 -1.83 -0.55
N -2.59 -0.87 -1.31
H 2.49 -0.47 2.76
N -1.01 -1.58 0.04
H 1.52 1.06 2.41
N -1.59 0.06 -1.24
C 0.63 0.32 -0.04
C -0.64 -0.41 -0.39
H 1.81 -1.41 0.59
C 1.85 0.08 2.09
C 1.49 -0.43 0.92
N -1.69 2.20 -2.54
F 1.30 0.52 -1.22
C -1.64 1.22 -1.94
F 0.29 1.54 0.42
SMILES: C=CC(F)(F)c1nnnn1C#N

43
C16H20F4O2Si
C 0.17 -2.28 2.09
H 2.39 0.69 -2.31
H 2.50 2.70 -3.84
H -0.27 -2.97 -1.83
C -2.23 -0.84 -1.33
F -0.82 -4.90 0.74
H -1.70 1.36 4.25
C 0.78 1.56 0.53
O 2.22 -1.38 -0.94
H -1.63 0.21 0.40
C 0.78 2.95 0.36
C 2.60 3.35 -2.97
H -0.32 0.27 4.11
C -0.50 1.71 2.53
H 3.66 3.51 -2.79
H -2.72 -1.75 -1.66
H -2.28 0.08 -3.23
H 1.33 4.58 -0.89
F -2.30 -4.04 -0.57
C 1.95 1.34 -1.57
H 0.34 3.59 1.11
C 1.95 2.72 -1.76
H -1.49 1.06 -1.87
C -1.10 0.78 3.55
Si -0.13 -1.78 0.33
C -1.99 0.15 -2.19
H 0.15 2.46 3.00
C -0.08 -3.28 -0.81
H -1.74 0.04 3.08
H 0.93 -3.06 2.13
H 2.15 4.31 -3.20
H 0.49 -1.44 2.69
O 0.28 0.93 1.62
F -0.86 -5.44 -1.34
F -2.75 -1.38 0.92
C -1.76 -0.82 0.08
C -1.01 -4.41 -0.50
H 0.94 -3.67 -0.78
C 1.32 -0.74 -0.40
C 1.35 3.51 -0.78
H -1.28 2.24 1.97
C 1.36 0.75 -0.46
H -0.75 -2.69 2.52
SMILES: C=C[C@@H](F)[Si@@](C)(CC(F)(F)F)C(=O)c1cc(C)ccc1OCC

27
C7H14N5P
N -1.22 1.13 1.42
H -2.85 -0.82 -1.23
C 0.06 -1.00 -1.78
H 2.43 2.09 -0.96
C 0.09 -0.28 -0.47
H 2.73 -0.99 -0.62
H -3.63 0.04 0.10
H 0.80 2.01 -1.61
H 2.14 -0.90 1.06
P -1.39 0.84 -0.31
H 0.02 -1.01 0.34
H 3.25 0.33 0.44
N 1.29 0.53 -0.21
C 0.04 -2.33 -1.89
N -1.16 2.36 1.91
C 2.41 -0.31 0.18
C -2.70 -0.43 -0.23
C 1.66 1.41 -1.30
N -0.97 2.25 3.19
H 2.04 0.87 -2.18
H 0.06 -0.40 -2.68
H 0.04 -2.96 -1.01
H -0.76 0.51 4.42
H -2.44 -1.24 0.45
N -1.06 0.19 2.36
C -0.91 0.93 3.44
H 0.01 -2.82 -2.85
SMILES: C=C[C@@H](N(C)C)[P@@](C)n1ncnn1

27
C7H14N5P
H -2.76 0.27 0.89
H -1.68 0.07 -2.45
H 2.19 3.75 1.70
H -1.63 -3.21 -0.94
H -2.11 -1.63 -2.66
H 3.18 0.06 -1.31
H -0.43 -1.11 -2.90
C -0.78 -2.60 -0.67
H 1.79 1.26 -1.52
C -1.34 -0.95 -2.30
H 1.69 -1.51 -0.22
P -0.52 -0.20 1.50
H -2.37 1.04 2.44
C 2.14 0.30 -1.17
N 0.72 2.27 1.35
H -0.55 -2.77 0.38
C 1.31 -0.56 -0.58
N 1.66 0.82 2.74
N 0.65 1.06 1.91
N -1.12 -1.20 -0.88
C -0.14 -0.26 -0.32
N 2.41 1.89 2.75
C -2.01 0.85 1.43
H -0.37 0.73 -0.73
H 0.08 -2.92 -1.27
C 1.81 2.76 1.90
H -1.82 1.79 0.92
SMILES: C=C[C@@H](N(C)C)[P@](C)n1ncnn1

49
C15H27N3O2SSi
H 1.51 3.82 -0.47
C -0.14 1.18 -2.35
H -0.79 -2.12 -2.32
H 2.61 2.06 2.51
H 1.86 -1.88 -0.87
H -4.50 0.90 0.23
N 1.13 0.69 1.82
Si 0.34 0.13 -0.90
N 0.08 -3.17 0.49
H -1.35 0.28 2.22
H 2.58 -3.13 -2.73
H -0.80 2.44 0.99
C -1.10 -1.07 -0.43
C -1.13 -1.79 1.88
H 2.01 1.58 0.11
H 2.10 -0.86 2.82
H 0.93 2.50 2.87
O -2.45 0.91 -0.08
C 2.04 -0.44 1.82
H -3.72 2.48 -0.02
C 1.00 1.28 0.49
C 2.56 -2.20 -3.31
H 1.69 1.19 3.77
H -2.31 -2.50 -1.51
H 2.33 -2.43 -4.35
H -2.11 -0.95 -2.34
H 1.69 -1.22 1.15
C 0.55 3.70 0.00
H -1.04 1.76 -2.14
O 1.54 -1.34 -2.84
H 3.05 -0.15 1.50
H -2.85 -0.63 2.49
H -0.11 4.56 0.02
H -0.30 0.56 -3.23
H 3.54 -1.72 -3.25
H 2.72 -0.43 -1.39
H 0.67 1.88 -2.58
H -3.55 1.63 1.53
C -1.60 -1.70 -1.73
S 0.16 -3.77 2.02
C -2.26 -0.42 0.37
C 1.62 1.66 2.79
C -1.96 -0.56 1.88
H -3.18 -0.99 0.15
C -3.62 1.50 0.45
N -0.76 -2.65 2.80
C -0.65 -2.08 0.57
C 1.77 -0.98 -1.48
C 0.18 2.53 0.53
SMILES: C=C[C@@H](N(C)C)[Si@@](C)(COC)[C@@]1(C)c2nsnc2C[C@H]1OC